**Conformers, calculated (isolated molecules, atoms numbered as in the SMILES, hydrogens last, ±0.1 kcal/mol)**

C(/C=C/[C@@H]1CO1)=C\Oc1ccccc1

| conformer | shape | ΔE (kcal/mol) |
| --- | --- | --- |
| 1 | C7-C1-C2-C3 -179°; C2-C3-C4-C5 -153°; C1-C7-O8-C9 156°; C7-O8-C9-C10 -31° | 0.00 |
| 2 | C7-C1-C2-C3 180°; C2-C3-C4-C5 -152°; C1-C7-O8-C9 -154°; C7-O8-C9-C10 -154° | 0.03 |
| 3 | C7-C1-C2-C3 -178°; C2-C3-C4-C5 69°; C1-C7-O8-C9 -151°; C7-O8-C9-C10 28° | 0.49 |
| 4 | C7-C1-C2-C3 180°; C2-C3-C4-C5 67°; C1-C7-O8-C9 -4°; C7-O8-C9-C10 -85° | 1.13 |

C(/C=C\[C@@H]1CO1)=C/Oc1ccccc1

| conformer | shape | ΔE (kcal/mol) |
| --- | --- | --- |
| 1 | C7-C1-C2-C3 175°; C2-C3-C4-C5 -149°; C1-C7-O8-C9 160°; C7-O8-C9-C10 -33° | 0.00 |
| 2 | C7-C1-C2-C3 179°; C2-C3-C4-C5 77°; C1-C7-O8-C9 -147°; C7-O8-C9-C10 27° | 1.00 |
| 3 | C7-C1-C2-C3 179°; C2-C3-C4-C5 78°; C1-C7-O8-C9 153°; C7-O8-C9-C10 153° | 1.01 |
| 4 | C7-C1-C2-C3 177°; C2-C3-C4-C5 77°; C1-C7-O8-C9 156°; C7-O8-C9-C10 -30° | 1.02 |
| 5 | C7-C1-C2-C3 -180°; C2-C3-C4-C5 58°; C1-C7-O8-C9 153°; C7-O8-C9-C10 151° | 1.09 |

C(=C/Oc1ccccc1)/C=C/[C@@H]1CO1

| conformer | shape | ΔE (kcal/mol) |
| --- | --- | --- |
| 1 | C1-C2-O3-C4 -151°; C2-O3-C4-C5 30°; C2-C1-C10-C11 -179°; C10-C11-C12-C13 -152° | 0.00 |
| 2 | C1-C2-O3-C4 154°; C2-O3-C4-C5 -30°; C2-C1-C10-C11 177°; C10-C11-C12-C13 -153° | 0.04 |
| 3 | C1-C2-O3-C4 -154°; C2-O3-C4-C5 -154°; C2-C1-C10-C11 -178°; C10-C11-C12-C13 68° | 0.90 |

C=CC[C@@H](C=O)[N+](=O)[O-]

| conformer | shape | ΔE (kcal/mol) |
| --- | --- | --- |
| 1 | C1-C2-C3-C4 113°; C2-C3-C4-C5 179°; C3-C4-C5-O6 -66°; C3-C4-N7-O8 118° | 0.00 |
| 2 | C1-C2-C3-C4 -113°; C2-C3-C4-C5 -66°; C3-C4-C5-O6 -26°; C3-C4-N7-O8 -103° | 0.56 |
| 3 | C1-C2-C3-C4 -114°; C2-C3-C4-C5 -179°; C3-C4-C5-O6 -78°; C3-C4-N7-O8 123° | 0.65 |
| 4 | C1-C2-C3-C4 1°; C2-C3-C4-C5 171°; C3-C4-C5-O6 -38°; C3-C4-N7-O8 138° | 0.80 |